Acidities, computed (isolated molecules, 298.15 K, machine-learned potential, ±0.6 kcal/mol)

NCOC(=O)C(N)c1ccccc1

ion formed: atom | deprotonation enthalpy (kcal/mol)
- NCOC(=O)[C-](N)c1ccccc1: C | 352.1
- [NH-]C(C(=O)OCN)c1ccccc1: N | 382.0

COC(=O)COC(=O)C(O)[N+](=O)[O-]

- COC(=O)COC(=O)[C-](O)[N+](=O)[O-]: C | 334.6
- COC(=O)[CH-]OC(=O)C(O)[N+](=O)[O-]: C | 353.5